Electron affinities of radicals (computed, isolated molecules, 298.15 K, ±2 kJ/mol)

{"radical": "O=C[CH]C(=O)NCCO", "anion": "O=C[CH-]C(=O)NCCO", "electron_affinity_kj_per_mol": 310.1}
{"radical": "O=CCC(=O)[N]CCO", "anion": "O=CCC(=O)[N-]CCO", "electron_affinity_kj_per_mol": 333.2}
{"radical": "[O]CCNC(=O)CC=O", "anion": "O=CCC(=O)NCC[O-]", "electron_affinity_kj_per_mol": 260.4}